## Interaction energies (calculated, isolated molecules, molecules kept rigid in the shapes that they have in contact, zero with the same shapes far apart, ±0.4 kJ/mol)

### O=C(O)CCO and OC=O, O···H

distance (Å),interaction energy (kJ/mol)
1.28,-8.7
1.48,-65.5
1.68,-76.9
1.88,-71.2
2.08,-60.3
2.38,-43.9
2.68,-31.0
3.18,-17.5
3.68,-10.3
4.68,-4.2
5.68,-2.0
7.68,-0.7

### OCCC1=CC1 and Fc1ccccc1 (fluorobenzene), O···C

distance (Å),interaction energy (kJ/mol)
2.86,-9.6
3.06,-17.9
3.26,-19.7
3.46,-18.7
3.66,-16.5
3.96,-13.0
4.26,-9.9
4.76,-6.2
5.26,-3.9
6.26,-1.6
7.26,-0.8
9.26,-0.2